# Computed electron affinities of radicals (gas phase, 298.15 K, ±1.8 kJ/mol)

radical	anion	electron affinity (kJ/mol)
CSCO[SiH2][NH]	CSCO[SiH2][NH-]	242